## Computed bonds broken and formed (gas phase, 298.15 K, bond dissociation enthalpies in kJ/mol, ±2 kJ/mol)

CC(C=[N+]=[N-])CCC(F)(F)F + [H][H] -> CC(C)C=[N+]=[N-] + CC(F)(F)F; broken C-C in CC(C=[N+]=[N-])CCC(F)(F)F 391.0, H-H in [H][H] 435.4; formed C-H in CC(C)C=[N+]=[N-] 426.9, C-H in CC(F)(F)F 444.0; ΔH 826.4 - 870.9 = -44.5 kJ/mol